## Computed proton affinities (gas phase, 298.15 K, ±0.4 kcal/mol)

### Clc1cocn1

ion formed,atom,proton affinity (kcal/mol)
Clc1coc[nH+]1,N,203.0

### Cc1cocc1S

ion formed,atom,proton affinity (kcal/mol)
Cc1cocc1[SH2+],S,186.3

### CC(=O)CC(C)(O)O

ion formed,atom,proton affinity (kcal/mol)
CC(=[OH+])CC(C)(O)O,O,207.1